**Calculated proton affinities (isolated molecules, 298.15 K, machine-learned potential, ±0.5 kcal/mol)**

**CC1NC(NCO)C(NC(=O)c2ccccc2S(C)(=O)=O)CO1**

ion formed	atom	proton affinity (kcal/mol)
CC1[NH2+]C(NCO)C(NC(=O)c2ccccc2S(C)(=O)=O)CO1	N	238.3
CC1NC([NH2+]CO)C(NC(=O)c2ccccc2S(C)(=O)=O)CO1	N	228.7
CC1NC(NCO)C(NC(=[OH+])c2ccccc2S(C)(=O)=O)CO1	O	220.6

**c1csc([SiH2]OCC2CO2)c1**

ion formed	atom	proton affinity (kcal/mol)
c1csc([SiH2]OCC2C[OH+]2)c1	O	201.7
c1csc([SiH2][OH+]CC2CO2)c1	O	201.1

**CC(=O)c1nccc(C(C)C)n1**

ion formed	atom	proton affinity (kcal/mol)
CC(=O)c1nccc(C(C)C)[nH+]1	N	224.8
CC(=O)c1nc(C(C)C)cc[nH+]1	N	224.1
CC(=[OH+])c1nccc(C(C)C)n1	O	211.4

**C=Cc1ccc2cc(OC(C)=O)oc2c1**

ion formed	atom	proton affinity (kcal/mol)
C=Cc1ccc2cc(OC(C)=[OH+])oc2c1	O	196.4

**C=CCOC(=O)C(N)C1CC1**

ion formed	atom	proton affinity (kcal/mol)
C=CCOC(=O)C([NH3+])C1CC1	N	223.6
C=CCOC(=[OH+])C(N)C1CC1	O	214.4